# Bond lengths and angles, calculated (gas phase, atoms numbered as in the SMILES, hydrogens last)

## CS[C@@](S)(CS(C)(=O)=O)[C@](C)(CCN)[C@@]1(Br)CNCO1

bond: length (Å)
C1-S2: 1.805
S2-C3: 1.828
C3-S4: 1.844
C3-C5: 1.539
C5-S6: 1.809
S6-C7: 1.769
S6=O8: 1.434
S6=O9: 1.435
C3-C10: 1.597
C10-C11: 1.536
C10-C12: 1.563
C12-C13: 1.526
C13-N14: 1.464
C10-C15: 1.564
C15-Br16: 2.049
C15-C17: 1.536
C17-N18: 1.457
N18-C19: 1.434
C19-O20: 1.459
O20-C15: 1.377

angle: value (degrees)
C1-S2-C3: 107.2
S2-C3-S4: 101.9
S2-C3-C5: 110.9
S2-C3-C10: 117.8
S4-C3-C5: 109.8
S4-C3-C10: 108.0
C5-C3-C10: 108.1
C3-C5-S6: 119.6
C5-S6-C7: 100.2
C5-S6-O8: 108.4
C5-S6-O9: 112.3
C7-S6-O8: 107.2
C7-S6-O9: 107.1
O8-S6-O9: 119.7

## CS[C@@](S)(CS(C)(=O)=O)[C@](C)(CCN)[C@]1(Br)CNCO1

bond: length (Å)
C1-S2: 1.802
S2-C3: 1.865
C3-S4: 1.831
C3-C5: 1.537
C5-S6: 1.800
S6-C7: 1.765
S6=O8: 1.433
S6=O9: 1.442
C3-C10: 1.600
C10-C11: 1.535
C10-C12: 1.559
C12-C13: 1.538
C13-N14: 1.454
C10-C15: 1.564
C15-Br16: 2.085
C15-C17: 1.545
C17-N18: 1.456
N18-C19: 1.433
C19-O20: 1.465
O20-C15: 1.366

angle: value (degrees)
C1-S2-C3: 106.2
S2-C3-S4: 113.3
S2-C3-C5: 109.2
S2-C3-C10: 109.2
S4-C3-C5: 108.2
S4-C3-C10: 106.3
C5-C3-C10: 110.7
C3-C5-S6: 120.8
C5-S6-C7: 105.0
C5-S6-O8: 105.2
C5-S6-O9: 111.8
C7-S6-O8: 107.5
C7-S6-O9: 107.5
O8-S6-O9: 119.0